Isomers (computed, gas phase, 298.15 K):

C8H12N4O4 (±3 kJ/mol)

| isomer | ΔH relative to the lowest isomer listed (kJ/mol) |
| --- | --- |
| NC(=O)n1ccnc1/C(CCO)=N/OCO | 0.0 |
| CCOCC(=O)COC(=O)Cc1nn[nH]n1 | 51.6 |
| CO[C@@H]1NCO[C@H](C)[C@H]1C(=O)c1nnon1 | 224.0 |
| CC(=O)CC(C)(C)n1nnc(O)c1[N+](=O)[O-] | 261.1 |

C11H10N2O4S (±1.2 kJ/mol)

| isomer | ΔH relative to the lowest isomer listed (kJ/mol) |
| --- | --- |
| CS(=O)(=O)CC(=O)O/N=C/c1ccc(C#N)cc1 | 0.0 |
| CS(=O)(=O)CC(=O)O/N=C\c1ccc(C#N)cc1 | 6.1 |

C10H16F3NO2S (±1.1 kJ/mol)

| isomer | ΔH relative to the lowest isomer listed (kJ/mol) |
| --- | --- |
| CS[C@@]1(C)NC[C@H](CCO)[C@@]1(F)C(F)(F)C=O | 0.0 |
| CS[C@@]1(C)NC[C@@H](CCO)[C@]1(F)C(F)(F)C=O | 11.2 |
| CS[C@@]1(C)NC[C@H](CCO)[C@]1(F)C(F)(F)C=O | 19.4 |
| CS[C@@]1(C)NC[C@@H](CCO)[C@@]1(F)C(F)(F)C=O | 21.0 |

C15H18O2 (±1.1 kJ/mol)

| isomer | ΔH relative to the lowest isomer listed (kJ/mol) |
| --- | --- |
| O=C(/C=C/C1CCC1)OCCc1ccccc1 | 0.0 |
| O=C(/C=C\C1CCC1)OCCc1ccccc1 | 4.7 |

C11H12F3N3O4 (±1.3 kJ/mol)

| isomer | ΔH relative to the lowest isomer listed (kJ/mol) |
| --- | --- |
| COC(=O)c1nc(/C(=N/O)C(C)C)cnc1OC(F)(F)F | 0.0 |
| COC(=O)c1nc(/C(=N\O)C(C)C)cnc1OC(F)(F)F | 7.0 |

C12H17N3O5S (±1.3 kJ/mol)

| isomer | ΔH relative to the lowest isomer listed (kJ/mol) |
| --- | --- |
| CS(=O)(=O)c1cc(NC(=O)[C@@H]2CC[C@@H]3CNCO[C@@H]32)no1 | 0.0 |
| CS(=O)(=O)c1cc(NC(=O)[C@@H]2CC[C@@H]3CNCO[C@H]32)no1 | 3.8 |
| CS(=O)(=O)c1cc(NC(=O)[C@@H]2CC[C@H]3CNCO[C@@H]32)no1 | 8.2 |
| CS(=O)(=O)c1cc(NC(=O)[C@@H]2CC[C@H]3CNCO[C@H]32)no1 | 14.3 |

C10H11ClO (±0.9 kJ/mol)

| isomer | ΔH relative to the lowest isomer listed (kJ/mol) |
| --- | --- |
| OCc1cccc(/C=C/CCl)c1 | 0.0 |
| OCc1cccc(/C=C\CCl)c1 | 5.4 |

C8H10O2 (±1.9 kJ/mol)

| isomer | ΔH relative to the lowest isomer listed (kJ/mol) |
| --- | --- |
| C[C@@H](O)Oc1ccccc1 | 0.0 |
| CC#CCC(=O)C(=O)CC | 169.8 |
| C=CC[C@@H]1C=C1C(=O)OC | 285.9 |
| CC#CC[C@@H](C=O)[C@H]1CO1 | 292.6 |